## Bond lengths and angles of F[C@]1(S)[C@H]2CCS[C@H]21 (computed, isolated molecules, atoms numbered as in the SMILES, hydrogens last)

bond: length (Å)
- F1-C2: 1.377
- C2-S3: 1.762
- C2-C4: 1.501
- C4-C5: 1.512
- C5-C6: 1.535
- C6-S7: 1.822
- S7-C8: 1.775
- C8-C2: 1.501
- C8-C4: 1.513

angle: value (degrees)
- F1-C2-S3: 113.2
- F1-C2-C4: 112.3
- F1-C2-C8: 112.2
- S3-C2-C4: 123.3
- S3-C2-C8: 125.4
- C4-C2-C8: 60.5
- C2-C4-C5: 122.3
- C2-C4-C8: 59.8
- C5-C4-C8: 111.4
- C4-C5-C6: 110.0
- C5-C6-S7: 108.1
- C6-S7-C8: 93.6
- S7-C8-C2: 121.5
- S7-C8-C4: 111.4